Bond strengths (calculated, isolated molecules, 298.15 K, some bonds left out, ±0.02 eV)

**CC(C)OB(OCCO)C1(F)CCCC(C(=O)O)C1[N+](=O)[O-]**

bond	radicals formed	bond dissociation enthalpy (eV)
B-O	CC(C)[O] + O=C(O)C1CCCC(F)([B]OCCO)C1[N+](=O)[O-]	6.017
B-O	CC(C)O[B]C1(F)CCCC(C(=O)O)C1[N+](=O)[O-] + [O]CCO	5.838
O-H	CC(C)OB(OCCO)C1(F)CCCC(C([O])=O)C1[N+](=O)[O-] + hydrogen atom, [H]	4.762
C-O	CC(C)OB(OCCO)C1(F)CCCC([C]=O)C1[N+](=O)[O-] + hydroxyl radical, [OH]	4.748
C-F	CC(C)OB(OCCO)[C]1CCCC(C(=O)O)C1[N+](=O)[O-] + fluorine atom, [F]	4.673
O-H	CC(C)OB(OCC[O])C1(F)CCCC(C(=O)O)C1[N+](=O)[O-] + hydrogen atom, [H]	4.555
C-H	[CH2]C(C)OB(OCCO)C1(F)CCCC(C(=O)O)C1[N+](=O)[O-] + hydrogen atom, [H]	4.471
C-B	CC(C)O[B]OCCO + O=C(O)C1CCC[C](F)C1[N+](=O)[O-]	4.461
C-H	CC(C)OB(OCCO)C1(F)[CH]CCC(C(=O)O)C1[N+](=O)[O-] + hydrogen atom, [H]	4.352
C-H	CC(C)OB(OCCO)C1(F)CC[CH]C(C(=O)O)C1[N+](=O)[O-] + hydrogen atom, [H]	4.347
C-H	CC(C)OB(OCCO)C1(F)C[CH]CC(C(=O)O)C1[N+](=O)[O-] + hydrogen atom, [H]	4.342
C-H	CC(C)OB(O[CH]CO)C1(F)CCCC(C(=O)O)C1[N+](=O)[O-] + hydrogen atom, [H]	4.239
C-H	CC(C)OB(OCCO)C1(F)CCCC(C(=O)O)[C]1[N+](=O)[O-] + hydrogen atom, [H]	4.177
C-H	C[C](C)OB(OCCO)C1(F)CCCC(C(=O)O)C1[N+](=O)[O-] + hydrogen atom, [H]	4.142
C-H	CC(C)OB(OC[CH]O)C1(F)CCCC(C(=O)O)C1[N+](=O)[O-] + hydrogen atom, [H]	4.140
C-O	isopropyl radical, C[CH]C + [O]B(OCCO)C1(F)CCCC(C(=O)O)C1[N+](=O)[O-]	4.116
C-O	CC(C)OB([O])C1(F)CCCC(C(=O)O)C1[N+](=O)[O-] + [CH2]CO	4.011
C-H	CC(C)OB(OCCO)C1(F)CCC[C](C(=O)O)C1[N+](=O)[O-] + hydrogen atom, [H]	3.988
C-C	CC(C)OB(OCCO)C1(F)CCC[CH]C1[N+](=O)[O-] + O=[C]O	3.934
C-C	methyl radical, [CH3] + C[CH]OB(OCCO)C1(F)CCCC(C(=O)O)C1[N+](=O)[O-]	3.846
C-C	[CH2]OB(OC(C)C)C1(F)CCCC(C(=O)O)C1[N+](=O)[O-] + [CH2]O	3.710

**CC(C)OC(=O)CSc1nc2ccc(NN)nc2cc1NOC#N**

bond	radicals formed	bond dissociation enthalpy (eV)
C-H	CC(C)OC(=O)CSc1nc2ccc(NN)nc2[c]c1NOC#N + hydrogen atom, [H]	5.039
C-H	CC(C)OC(=O)CSc1nc2[c]cc(NN)nc2cc1NOC#N + hydrogen atom, [H]	4.914
C-H	CC(C)OC(=O)CSc1nc2c[c]c(NN)nc2cc1NOC#N + hydrogen atom, [H]	4.899
C-H	[CH2]C(C)OC(=O)CSc1nc2ccc(NN)nc2cc1NOC#N + hydrogen atom, [H]	4.462
C-O	CC(C)[O] + N#CONc1cc2nc(NN)ccc2nc1SC[C]=O	4.379
C-H	C[C](C)OC(=O)CSc1nc2ccc(NN)nc2cc1NOC#N + hydrogen atom, [H]	4.315
C-O	isopropyl radical, C[CH]C + N#CONc1cc2nc(NN)ccc2nc1SCC([O])=O	3.953
C-N	CC(C)OC(=O)CSc1[c]cc2nc(NN)ccc2n1 + N#CO[NH]	3.929
C-C	methyl radical, [CH3] + C[CH]OC(=O)CSc1nc2ccc(NN)nc2cc1NOC#N	3.908
C-H	CC(C)OC(=O)[CH]Sc1nc2ccc(NN)nc2cc1NOC#N + hydrogen atom, [H]	3.860
C-N	CC(C)OC(=O)CSc1nc2cc[c]nc2cc1NOC#N + [NH]N	3.764
C-S	CC(C)OC(=O)C[S] + N#CONc1[c]nc2ccc(NN)nc2c1	3.758
C-C	CC(C)O[C]=O + [CH2]Sc1nc2ccc(NN)nc2cc1NOC#N	3.730
N-H	CC(C)OC(=O)CSc1nc2ccc(N[NH])nc2cc1NOC#N + hydrogen atom, [H]	3.531
N-H	CC(C)OC(=O)CSc1nc2ccc(NN)nc2cc1[N]OC#N + hydrogen atom, [H]	3.339
N-H	CC(C)OC(=O)CSc1nc2ccc([N]N)nc2cc1NOC#N + hydrogen atom, [H]	3.229
C-O	CC(C)OC(=O)CSc1nc2ccc(NN)nc2cc1N[O] + [C]#N	3.092
C-S	[CH2]C(=O)OC(C)C + N#CONc1cc2nc(NN)ccc2nc1[S]	2.819
N-N	CC(C)OC(=O)CSc1nc2ccc([NH])nc2cc1NOC#N + amino radical, [NH2]	2.650
N-O	CC(C)OC(=O)CSc1nc2ccc(NN)nc2cc1[NH] + N#C[O]	0.704

**CC(C)OC(=O)N1CC(C=O)(CN)C(O)SC1(F)Cl**

bond	radicals formed	bond dissociation enthalpy (eV)
O-H	CC(C)OC(=O)N1CC(C=O)(CN)C([O])SC1(F)Cl + hydrogen atom, [H]	4.741
N-H	CC(C)OC(=O)N1CC(C=O)(C[NH])C(O)SC1(F)Cl + hydrogen atom, [H]	4.508
C-H	[CH2]C(C)OC(=O)N1CC(C=O)(CN)C(O)SC1(F)Cl + hydrogen atom, [H]	4.468
C-F	CC(C)OC(=O)N1CC(C=O)(CN)C(O)S[C]1Cl + fluorine atom, [F]	4.434
C-O	CC(C)[O] + NCC1(C=O)CN([C]=O)C(F)(Cl)SC1O	4.361
C-H	C[C](C)OC(=O)N1CC(C=O)(CN)C(O)SC1(F)Cl + hydrogen atom, [H]	4.324
C-H	CC(C)OC(=O)N1[CH]C(C=O)(CN)C(O)SC1(F)Cl + hydrogen atom, [H]	4.068
C-H	CC(C)OC(=O)N1CC([CH]N)(C=O)C(O)SC1(F)Cl + hydrogen atom, [H]	4.047
C-O	isopropyl radical, C[CH]C + NCC1(C=O)CN(C([O])=O)C(F)(Cl)SC1O	3.998
C-N	CC(C)O[C]=O + NCC1(C=O)C[N]C(F)(Cl)SC1O	3.985
C-N	[CH2]C1(C=O)CN(C(=O)OC(C)C)C(F)(Cl)SC1O + amino radical, [NH2]	3.965
C-H	CC(C)OC(=O)N1CC([C]=O)(CN)C(O)SC1(F)Cl + hydrogen atom, [H]	3.946
C-C	methyl radical, [CH3] + C[CH]OC(=O)N1CC(C=O)(CN)C(O)SC1(F)Cl	3.936
C-O	CC(C)OC(=O)N1CC(C=O)(CN)[CH]SC1(F)Cl + hydroxyl radical, [OH]	3.895
C-H	CC(C)OC(=O)N1CC(C=O)(CN)[C](O)SC1(F)Cl + hydrogen atom, [H]	3.826
C-C	CC(C)OC(=O)N1C[C](CN)C(O)SC1(F)Cl + formyl radical, [CH]=O	3.547
C-Cl	CC(C)OC(=O)N1CC(C=O)(CN)C(O)S[C]1F + chlorine atom, [Cl]	3.376
C-C	CC(C)OC(=O)N1C[C](C=O)C(O)SC1(F)Cl + [CH2]N	3.348

**CC(C)OC(=O)c1ccccc1N**

bond	radicals formed	bond dissociation enthalpy (eV)
C-H	CC(C)OC(=O)c1c[c]ccc1N + hydrogen atom, [H]	4.944
C-H	CC(C)OC(=O)c1ccc[c]c1N + hydrogen atom, [H]	4.921
C-H	CC(C)OC(=O)c1[c]cccc1N + hydrogen atom, [H]	4.899
C-H	CC(C)OC(=O)c1cc[c]cc1N + hydrogen atom, [H]	4.870
C-C	CC(C)O[C]=O + Nc1[c]cccc1	4.805
C-N	CC(C)OC(=O)c1[c]cccc1 + amino radical, [NH2]	4.693
C-H	[CH2]C(C)OC(=O)c1ccccc1N + hydrogen atom, [H]	4.463
C-O	CC(C)[O] + Nc1ccccc1[C]=O	4.379
C-H	C[C](C)OC(=O)c1ccccc1N + hydrogen atom, [H]	4.302
N-H	CC(C)OC(=O)c1ccccc1[NH] + hydrogen atom, [H]	4.133
C-O	isopropyl radical, C[CH]C + Nc1ccccc1C([O])=O	3.971
C-C	methyl radical, [CH3] + C[CH]OC(=O)c1ccccc1N	3.877

**CC(C)OC1(F)CO1**

bond	radicals formed	bond dissociation enthalpy (eV)
C-F	CC(C)O[C]1CO1 + fluorine atom, [F]	5.344
C-H	CC(C)OC1(F)[CH]O1 + hydrogen atom, [H]	4.542
C-H	[CH2]C(C)OC1(F)CO1 + hydrogen atom, [H]	4.470
C-O	CC(C)[O] + F[C]1CO1	4.440
C-H	C[C](C)OC1(F)CO1 + hydrogen atom, [H]	4.249
C-C	methyl radical, [CH3] + C[CH]OC1(F)CO1	3.884

**CC(C)ON=C(N)c1nnns1**

bond	radicals formed	bond dissociation enthalpy (eV)
C-C	CC(C)ON=[C]N + [c]1nnns1	5.304
C-N	CC(C)ON=[C]c1nnns1 + amino radical, [NH2]	4.713
C-H	[CH2]C(C)ON=C(N)c1nnns1 + hydrogen atom, [H]	4.476
C-H	C[C](C)ON=C(N)c1nnns1 + hydrogen atom, [H]	4.209
N-H	CC(C)ON=C([NH])c1nnns1 + hydrogen atom, [H]	4.179
C-C	methyl radical, [CH3] + C[CH]ON=C(N)c1nnns1	3.871
C-O	isopropyl radical, C[CH]C + NC(=N[O])c1nnns1	3.156
N-O	CC(C)[O] + [N]=C(N)c1nnns1	2.793

**CC(C)ONC1CCC1**

bond	radicals formed	bond dissociation enthalpy (eV)
C-H	[CH2]C(C)ONC1CCC1 + hydrogen atom, [H]	4.454
C-H	CC(C)ONC1[CH]CC1 + hydrogen atom, [H]	4.389
C-H	CC(C)ONC1C[CH]C1 + hydrogen atom, [H]	4.352
C-H	C[C](C)ONC1CCC1 + hydrogen atom, [H]	4.172
C-H	CC(C)ON[C]1CCC1 + hydrogen atom, [H]	4.158
C-C	methyl radical, [CH3] + C[CH]ONC1CCC1	3.809
N-H	CC(C)O[N]C1CCC1 + hydrogen atom, [H]	3.465
C-N	CC(C)O[NH] + [CH]1CCC1	3.104
C-O	isopropyl radical, C[CH]C + [O]NC1CCC1	2.486
N-O	CC(C)[O] + [NH]C1CCC1	2.455